Geometry and vibrations, calculated (isolated molecules, Å, at the energy minimum)

CO[C@]1(O)CCC(C)(C)[C@@H]1COC=O, C10H18O4

Harmonic vibrations (cm^-1): 46, 51, 62, 87, 140, 149, 173, 198, 224, 243, 262, 275, 299, 322, 335, 371, 384, 400, 432, 459, 496, 530, 555, 602, 660, 738, 776, 780, 864, 923, 929, 936, 960, 987, 1010, 1014, 1028, 1045, 1052, 1096, 1112, 1139, 1153, 1186, 1190, 1196, 1220, 1230, 1248, 1276, 1302, 1312, 1333, 1340, 1364, 1383, 1393, 1404, 1409, 1427, 1435, 1477, 1481, 1487, 1490, 1498, 1502, 1508, 1512, 1518, 1525, 1784, 3026, 3030, 3032, 3039, 3043, 3070, 3074, 3092, 3098, 3098, 3103, 3103, 3108, 3125, 3133, 3148, 3176, 3790
Zero-point energy: 174.4 kcal/mol
Entropy at 298.15 K (vibrations below 60 cm^-1 counted as 60): 507.8 J/(mol K)
Rotational constants (GHz): 0.828, 0.633, 0.454

32
C10H18O4
H 3.7935 1.1487 0.1395
C 0.0643 1.8257 -0.8799
H -0.4455 0.0215 2.6567
H 0.6208 2.5125 -0.2445
H 1.3566 -0.8631 -2.1039
C -0.5652 0.8663 1.9768
C 0.1818 -3.5119 -0.8632
C -1.3398 1.6047 -0.3106
H -3.2206 0.4731 1.4226
H 0.0598 2.2267 -1.8905
C -0.2739 -0.4920 -0.1603
H -0.4224 -2.2077 1.1324
H -1.7430 2.4938 0.1749
H -1.2091 1.5962 2.4694
O -0.9793 -3.6765 -0.6099
H 3.2820 0.9355 -1.5505
H 1.1355 -1.3392 1.2437
H -2.4445 -1.0984 1.5955
C -1.2021 0.4222 0.6598
H -3.0143 -0.5711 0.0112
H 0.4159 1.3140 1.8269
C 0.3367 -1.6555 0.5833
C -2.5469 -0.2348 0.9372
O 1.9228 0.4347 -0.0618
C 2.9679 1.2535 -0.5578
O 1.0334 0.0423 -2.1611
H 0.7605 -4.1337 -1.5525
C 0.7465 0.4455 -0.8421
H 2.6706 2.3032 -0.6022
H -2.0281 1.3211 -1.1098
H -0.8857 -0.8992 -0.9706
O 0.9720 -2.5580 -0.3588

CO[C@]1(O)CCO[C@H]1[N+](=O)[O-], C5H9NO5

Harmonic vibrations (cm^-1): 68, 80, 88, 121, 162, 210, 254, 308, 326, 362, 391, 420, 478, 519, 656, 703, 726, 768, 804, 901, 909, 948, 986, 1024, 1088, 1116, 1164, 1180, 1185, 1208, 1228, 1240, 1258, 1314, 1329, 1350, 1387, 1404, 1429, 1474, 1491, 1515, 1519, 1532, 1629, 3036, 3075, 3100, 3113, 3135, 3149, 3157, 3160, 3790
Zero-point energy: 98.6 kcal/mol
Entropy at 298.15 K (vibrations below 60 cm^-1 counted as 60): 425.5 J/(mol K)
Rotational constants (GHz): 1.815, 1.007, 0.803

20
C5H9NO5
C 1.3399 1.1082 0.8453
H 0.7663 1.3711 -1.2488
O -2.4992 -0.6971 1.9134
H -2.0839 -0.9507 -0.5051
H -0.4474 1.9073 -0.0785
H 1.0820 -2.0937 -2.4723
H 2.3133 0.7595 0.5046
C -0.3261 -0.2126 -0.2163
O 0.8411 0.1358 1.7904
O -1.5367 1.2069 2.3336
H -0.2810 -1.5503 1.5438
N -1.5422 0.0651 1.9229
O 0.4560 -1.2425 -0.7572
H 1.4837 -0.3738 -2.3471
O -1.5984 -0.1615 -0.7689
C 0.3211 1.1654 -0.2799
C 0.7171 -1.1241 -2.1498
H 1.4508 2.0545 1.3666
H -0.1907 -0.8749 -2.6968
C -0.2656 -0.4925 1.3003

CO[C@]1(O)CN(C(F)(F)F)[C@](C)(Cl)[C@H]1C, C8H13ClF3NO2

Harmonic vibrations (cm^-1): 54, 66, 90, 102, 135, 149, 174, 191, 213, 249, 279, 282, 286, 316, 329, 337, 345, 385, 402, 418, 440, 487, 520, 594, 600, 631, 640, 689, 736, 782, 816, 878, 937, 988, 1024, 1038, 1044, 1072, 1116, 1126, 1141, 1160, 1170, 1187, 1212, 1214, 1230, 1246, 1295, 1309, 1332, 1352, 1383, 1399, 1409, 1420, 1430, 1480, 1498, 1504, 1505, 1512, 1520, 1522, 1526, 3032, 3044, 3062, 3065, 3082, 3107, 3120, 3124, 3131, 3152, 3158, 3162, 3809
Zero-point energy: 137.2 kcal/mol
Entropy at 298.15 K (vibrations below 60 cm^-1 counted as 60): 515.0 J/(mol K)
Rotational constants (GHz): 0.716, 0.474, 0.357

28
C8H13ClF3NO2
F 1.3694 -2.1501 2.6160
O 0.8351 0.7627 -1.3084
Cl -1.0480 -0.2482 2.9555
O -1.3538 0.2752 -1.8919
H -0.8465 -1.3569 -3.0803
H -1.7328 2.5172 -0.2716
N 0.2702 -1.2930 0.8495
C -1.0188 -0.2815 -3.1558
H -1.9079 0.2025 0.4942
C 1.1845 0.7949 1.8885
H -0.8459 -1.9706 -0.8128
H 1.8069 0.9950 1.0184
F 1.1869 -3.3291 0.8091
H 0.6470 1.7004 -1.4119
H 0.8714 -1.6422 -1.1508
C 1.3230 -2.0896 1.2906
C -0.0031 -1.3168 -0.5909
H -0.0912 2.6624 0.3777
C -0.0294 -0.0135 1.4623
H -1.8728 -0.1050 -3.8011
C -0.9202 0.6540 0.4005
H -0.1344 0.1944 -3.5760
C -1.0503 2.1588 0.4970
H -1.4521 2.4423 1.4685
F 2.5469 -1.6760 0.8826
C -0.3614 0.1299 -0.9211
H 1.7653 0.2512 2.6277
H 0.8620 1.7318 2.3347